Effects of one substituent (computed, gas phase, 298.15 K, from a machine-learned potential, ±1.8 kJ/mol):

Bond dissociation enthalpy

substituent   molecule                product                         bond dissociation enthalpy (kJ/mol)
chloromethyl  CN(C)c1cccc(CCCl)c1     CN(C)c1c[c]cc(CCCl)c1 + [H]     470
carbamoyl     CN(C)c1cccc(CC(N)=O)c1  CN(C)c1c[c]cc(CC(N)=O)c1 + [H]  470
cyclopropyl   CN(C)c1cccc(CC2CC2)c1   CN(C)c1c[c]cc(CC2CC2)c1 + [H]   468
H             Cc1cccc(N(C)C)c1        Cc1c[c]cc(N(C)C)c1 + [H]        469
propargyl     C#CCCc1cccc(N(C)C)c1    C#CCCc1c[c]cc(N(C)C)c1 + [H]    469
ethyl         CCCc1cccc(N(C)C)c1      CCCc1c[c]cc(N(C)C)c1 + [H]      469
allyl         C=CCCc1cccc(N(C)C)c1    C=CCCc1c[c]cc(N(C)C)c1 + [H]    469

substituent      molecule            product                     bond dissociation enthalpy (kJ/mol)
nitro            CC(C)C[N+](=O)[O-]  C[C](C)C[N+](=O)[O-] + [H]  403
cyano            CC(C)CC#N           C[C](C)CC#N + [H]           410
ethynyl          C#CCC(C)C           C#CC[C](C)C + [H]           410
methoxycarbonyl  COC(=O)CC(C)C       COC(=O)C[C](C)C + [H]       406
carbamoyl        CC(C)CC(N)=O        C[C](C)CC(N)=O + [H]        407
methoxy          COCC(C)C            COC[C](C)C + [H]            410
vinyl            C=CCC(C)C           C=CC[C](C)C + [H]           407
cyclopropyl      CC(C)CC1CC1         C[C](C)CC1CC1 + [H]         406

Proton affinity

substituent  molecule    product          proton affinity (kJ/mol)
methoxy      COCNCF      COC[NH2+]CF      868
H            CNCF        C[NH2+]CF        866
isopropyl    CC(C)CNCF   CC(C)C[NH2+]CF   890
acetyl       CC(=O)CNCF  CC(=O)C[NH2+]CF  882
methyl       CCNCF       CC[NH2+]CF       879
ethyl        CCCNCF      CCC[NH2+]CF      885
amino        NCNCF       NC[NH2+]CF       886
formyl       O=CCNCF     O=CC[NH2+]CF     861